**Vibrations (computed, gas phase, harmonic)**

C#C[C@]1(CC)CO[C@@H](C(F)(F)F)[C@H](C(=O)OC)[C@@H]1C(=O)OC, C14H17F3O5:

Frequencies (harmonic, cm-1): 15, 44, 48, 59, 65, 73, 93, 106, 121, 132, 142, 156, 165, 174, 184, 203, 226, 227, 246, 257, 274, 276, 290, 322, 350, 362, 384, 403, 436, 476, 515, 527, 546, 580, 584, 610, 654, 661, 707, 717, 749, 760, 780, 803, 847, 877, 914, 934, 968, 986, 1006, 1021, 1034, 1060, 1066, 1086, 1128, 1139, 1165, 1183, 1185, 1186, 1198, 1204, 1211, 1216, 1222, 1235, 1242, 1278, 1304, 1313, 1327, 1342, 1360, 1380, 1402, 1406, 1419, 1421, 1440, 1478, 1480, 1488, 1496, 1497, 1501, 1506, 1507, 1512, 1522, 1789, 1797, 2168, 3045, 3048, 3053, 3068, 3069, 3079, 3083, 3098, 3119, 3123, 3130, 3147, 3153, 3153, 3183, 3186, 3459
Zero-point energy: 8.254 eV
Entropy at 298.15 K (vibrations below 60 cm^-1 counted as 60): 659.9 J/(mol K)
Rotational constants (GHz): 0.346, 0.270, 0.194

CC(C)(C)C/N=C/N, C6H14N2:

Frequencies (harmonic, cm-1): 68, 77, 170, 216, 261, 271, 286, 298, 332, 361, 387, 416, 427, 501, 581, 622, 766, 929, 941, 953, 956, 962, 984, 1014, 1058, 1084, 1168, 1224, 1253, 1292, 1299, 1327, 1372, 1398, 1399, 1407, 1429, 1484, 1490, 1493, 1495, 1511, 1512, 1526, 1634, 1748, 2947, 3020, 3022, 3028, 3040, 3042, 3092, 3096, 3098, 3103, 3114, 3125, 3580, 3704
Zero-point energy: 5.418 eV
Entropy at 298.15 K (vibrations below 60 cm^-1 counted as 60): 401.0 J/(mol K)
Rotational constants (GHz): 4.026, 1.032, 1.027

OCCc1ccc(B(O)O)c2ncccc12, C11H12BNO3:

Frequencies (harmonic, cm-1): 52, 61, 77, 108, 118, 168, 180, 198, 250, 287, 296, 324, 349, 389, 435, 471, 500, 512, 529, 553, 570, 597, 662, 683, 697, 755, 792, 801, 833, 835, 870, 877, 968, 970, 989, 997, 1019, 1033, 1044, 1055, 1084, 1091, 1129, 1153, 1173, 1181, 1234, 1261, 1268, 1291, 1320, 1335, 1384, 1391, 1399, 1417, 1421, 1442, 1454, 1502, 1509, 1524, 1546, 1626, 1638, 1647, 3023, 3035, 3093, 3113, 3170, 3173, 3194, 3196, 3214, 3534, 3845, 3861
Zero-point energy: 6.061 eV
Entropy at 298.15 K (vibrations below 60 cm^-1 counted as 60): 492.8 J/(mol K)
Rotational constants (GHz): 0.897, 0.344, 0.258

O=C(F)Sc1onnc1Cl, C3ClFN2O2S:

Frequencies (harmonic, cm-1): 23, 73, 88, 173, 221, 299, 330, 394, 498, 526, 554, 637, 666, 699, 707, 761, 994, 1081, 1107, 1179, 1289, 1405, 1581, 1883
Zero-point energy: 1.064 eV
Entropy at 298.15 K (vibrations below 60 cm^-1 counted as 60): 401.5 J/(mol K)
Rotational constants (GHz): 1.557, 0.770, 0.609

CC(=O)CC/N=C/C(F)(F)F, C6H8F3NO:

Frequencies (harmonic, cm-1): 21, 40, 64, 110, 119, 131, 179, 252, 323, 376, 391, 417, 466, 494, 560, 576, 620, 706, 772, 831, 890, 938, 960, 972, 1037, 1087, 1111, 1184, 1197, 1210, 1243, 1268, 1339, 1379, 1385, 1404, 1418, 1448, 1473, 1486, 1500, 1746, 1774, 3030, 3040, 3045, 3089, 3091, 3103, 3114, 3166
Zero-point energy: 3.817 eV
Entropy at 298.15 K (vibrations below 60 cm^-1 counted as 60): 449.7 J/(mol K)
Rotational constants (GHz): 2.039, 0.540, 0.497

CC[C@H]1C[C@H]1C(=O)OC, C7H12O2:

Frequencies (harmonic, cm-1): 46, 80, 136, 160, 170, 210, 244, 258, 331, 403, 420, 485, 676, 734, 794, 818, 844, 870, 931, 965, 999, 1039, 1075, 1078, 1112, 1127, 1144, 1186, 1201, 1215, 1234, 1239, 1311, 1348, 1418, 1424, 1440, 1481, 1495, 1496, 1500, 1506, 1509, 1512, 1781, 3033, 3044, 3064, 3094, 3113, 3118, 3145, 3146, 3150, 3178, 3209, 3244
Zero-point energy: 4.958 eV
Entropy at 298.15 K (vibrations below 60 cm^-1 counted as 60): 408.0 J/(mol K)
Rotational constants (GHz): 2.450, 1.171, 0.966